Enthalpies of homolysis (calculated, gas phase, 298.15 K, ±0.02 eV)

Fc1c[nH]c(COc2ccc3ccccc3c2)c1

bond	radicals formed	enthalpy of homolysis (eV)
C-F	fluorine atom, [F] + [c]1c[nH]c(COc2ccc3ccccc3c2)c1	5.542
C-C	Fc1c[c][nH]c1 + [CH2]Oc1ccc2ccccc2c1	4.728
C-O	[CH2]c1cc(F)c[nH]1 + [O]c1ccc2ccccc2c1	2.171
C-O	[O]Cc1cc(F)c[nH]1 + [c]1ccc2ccccc2c1	4.435
C-H	Fc1[c][nH]c(COc2ccc3ccccc3c2)c1 + hydrogen atom, [H]	5.289
N-H	FC1=C[N]C(COc2ccc3ccccc3c2)=C1 + hydrogen atom, [H]	3.933
C-H	Fc1c[nH]c([CH]Oc2ccc3ccccc3c2)c1 + hydrogen atom, [H]	3.656
C-H	Fc1c[nH]c(COc2[c]cc3ccccc3c2)c1 + hydrogen atom, [H]	4.955
C-H	Fc1c[nH]c(COc2c[c]c3ccccc3c2)c1 + hydrogen atom, [H]	4.907
C-H	Fc1c[nH]c(COc2ccc3[c]cccc3c2)c1 + hydrogen atom, [H]	4.900
C-H	Fc1c[nH]c(COc2ccc3c[c]ccc3c2)c1 + hydrogen atom, [H]	4.900
C-H	Fc1c[nH]c(COc2ccc3cc[c]cc3c2)c1 + hydrogen atom, [H]	4.889
C-H	Fc1c[nH]c(COc2ccc3ccc[c]c3c2)c1 + hydrogen atom, [H]	4.910
C-H	Fc1c[nH]c(COc2[c]c3ccccc3cc2)c1 + hydrogen atom, [H]	4.896
C-H	Fc1[c]c(COc2ccc3ccccc3c2)[nH]c1 + hydrogen atom, [H]	5.253

CCOCN(C)c1cncc2ncc3[nH]cnc3c12

bond	radicals formed	enthalpy of homolysis (eV)
C-C	methyl radical, [CH3] + [CH2]OCN(C)c1cncc2ncc3[nH]cnc3c12	3.809
C-O	ethyl radical, [CH2]C + CN(C[O])c1cncc2ncc3[nH]cnc3c12	3.712
C-O	CC[O] + [CH2]N(C)c1cncc2ncc3[nH]cnc3c12	3.607
C-N	[CH2]OCC + C[N]c1cncc2ncc3[nH]cnc3c12	3.138
C-N	CCOC[N]c1cncc2ncc3[nH]cnc3c12 + methyl radical, [CH3]	3.096
C-N	CCOC[N]C + [c]1cncc2ncc3[nH]cnc3c12	4.119
C-H	[CH2]COCN(C)c1cncc2ncc3[nH]cnc3c12 + hydrogen atom, [H]	4.446
C-H	C[CH]OCN(C)c1cncc2ncc3[nH]cnc3c12 + hydrogen atom, [H]	4.111
C-H	CCO[CH]N(C)c1cncc2ncc3[nH]cnc3c12 + hydrogen atom, [H]	4.070
C-H	[CH2]N(COCC)c1cncc2ncc3[nH]cnc3c12 + hydrogen atom, [H]	3.965
C-H	CCOCN(C)c1[c]ncc2ncc3[nH]cnc3c12 + hydrogen atom, [H]	4.638
C-H	CCOCN(C)c1cn[c]c2ncc3[nH]cnc3c12 + hydrogen atom, [H]	4.706
C-H	CCOCN(C)c1cncc2n[c]c3[nH]cnc3c12 + hydrogen atom, [H]	4.560
N-H	CCOCN(C)c1cncc2ncc3c(c12)N=C[N]3 + hydrogen atom, [H]	4.072
C-H	CCOCN(C)c1cncc2ncc3[nH][c]nc3c12 + hydrogen atom, [H]	5.049

O=CC(=O)C=CC(O)F

bond	radicals formed	enthalpy of homolysis (eV)
C-C	formyl radical, [CH]=O + O=[C]C=CC(O)F	3.143
C-C	O=[C]C=O + [CH]=CC(O)F	4.105
C-C	[CH]=CC(=O)C=O + O[CH]F	4.357
C-O	O=CC(=O)C=C[CH]F + hydroxyl radical, [OH]	3.571
C-F	O=CC(=O)C=C[CH]O + fluorine atom, [F]	3.709
C-H	O=[C]C(=O)C=CC(O)F + hydrogen atom, [H]	3.786
C-H	O=CC(=O)[C]=CC(O)F + hydrogen atom, [H]	4.660
C-H	O=CC(=O)C=[C]C(O)F + hydrogen atom, [H]	4.742
C-H	O=CC(=O)C=C[C](O)F + hydrogen atom, [H]	3.350
O-H	[O]C(F)C=CC(=O)C=O + hydrogen atom, [H]	4.612

O=C(CCl)Nc1cccc(C(F)(F)F)c1

bond	radicals formed	enthalpy of homolysis (eV)
C-C	O=[C]Nc1cccc(C(F)(F)F)c1 + [CH2]Cl	3.709
C-Cl	[CH2]C(=O)Nc1cccc(C(F)(F)F)c1 + chlorine atom, [Cl]	3.450
C-N	O=[C]CCl + [NH]c1cccc(C(F)(F)F)c1	3.738
C-N	[NH]C(=O)CCl + FC(F)(F)c1c[c]ccc1	4.917
C-C	O=C(CCl)Nc1c[c]ccc1 + F[C](F)F	4.778
C-F	O=C(CCl)Nc1cccc([C](F)F)c1 + fluorine atom, [F]	5.168
C-H	O=C([CH]Cl)Nc1cccc(C(F)(F)F)c1 + hydrogen atom, [H]	4.027
N-H	O=C(CCl)[N]c1cccc(C(F)(F)F)c1 + hydrogen atom, [H]	4.325
C-H	O=C(CCl)Nc1[c]ccc(C(F)(F)F)c1 + hydrogen atom, [H]	4.931
C-H	O=C(CCl)Nc1c[c]cc(C(F)(F)F)c1 + hydrogen atom, [H]	4.914
C-H	O=C(CCl)Nc1cc[c]c(C(F)(F)F)c1 + hydrogen atom, [H]	4.984
C-H	O=C(CCl)Nc1[c]c(C(F)(F)F)ccc1 + hydrogen atom, [H]	4.980

C#CCC1C=C(CF)C1

bond	radicals formed	enthalpy of homolysis (eV)
C-C	[C]#C + [CH2]C1C=C(CF)C1	5.412
C-C	C#C[CH2] + FCC1=C[CH]C1	3.048
C-C	C#CCC1C=[C]C1 + [CH2]F	4.516
C-F	C#CCC1C=C([CH2])C1 + fluorine atom, [F]	4.172
C-H	[C]#CCC1C=C(CF)C1 + hydrogen atom, [H]	5.777
C-H	C#C[CH]C1C=C(CF)C1 + hydrogen atom, [H]	3.852
C-H	C#CC[C]1C=C(CF)C1 + hydrogen atom, [H]	3.929
C-H	C#CCC1[C]=C(CF)C1 + hydrogen atom, [H]	4.850
C-H	C#CCC1C=C([CH]F)C1 + hydrogen atom, [H]	3.681
C-H	C#CCC1[CH]C(CF)=C1 + hydrogen atom, [H]	4.035

Clc1n[nH]c(Br)n1

bond	radicals formed	enthalpy of homolysis (eV)
C-Cl	chlorine atom, [Cl] + Brc1n[c]n[nH]1	4.341
C-Br	Clc1n[c][nH]n1 + bromine atom, [Br]	3.661
N-H	ClC1=N[N]C(Br)=N1 + hydrogen atom, [H]	4.408